Loss of water by substituent (calculated, isolated molecules, 298.15 K, machine-learned potential, ±0.6 kcal/mol):

substituent: molecule, product, reaction enthalpy (kcal/mol)
- trimethylsilyl: CP(C)C(CO)C[Si](C)(C)C, C=C(C[Si](C)(C)C)P(C)C + O, 5.4
- 2-thienyl: CP(C)C(CO)Cc1cccs1, C=C(Cc1cccs1)P(C)C + O, 7.1
- difluoromethyl: CP(C)C(CO)CC(F)F, C=C(CC(F)F)P(C)C + O, 7.2
- H: CC(CO)P(C)C, C=C(C)P(C)C + O, 7.3
- 4-methylphenyl: Cc1ccc(CC(CO)P(C)C)cc1, C=C(Cc1ccc(C)cc1)P(C)C + O, 7.8